Computed forces (±0.00018 hartree/bohr), one bond to hydrogen stretched or pressed. Atoms in the order of the SMILES, hydrogens last

molecule,bond,relaxed length (bohr),length (bohr),"force on H, away from its neighbour (hartree/bohr)",energy above the relaxed shape (hartree)
O=C/C(O)=C\C(=O)Cc1ccc(Cl)cc1,C14–H23,2.040,2.246,-0.0549,0.0062
O=[N+]([O-])[C@@H](CF)c1ccccc1,C12–H20,2.044,1.799,0.1298,0.0140
C=C(CO/C=C/c1ccc(C)cc1)S(C)(=O)=O,C15–H31,2.055,2.260,-0.0524,0.0059
COC1C=CNC=C1,C7–H16,2.040,1.876,0.0766,0.0058